Reaction enthalpies from bond strengths (computed, gas phase, 298.15 K, bond dissociation enthalpies in kJ/mol, machine-learned potential, ±2 kJ/mol):

CS(=O)(=O)COC(=O)C(N)N + hydrogen ([H][H]) -> CS(=O)(=O)COC=O + NCN
Broken: C-C in CS(=O)(=O)COC(=O)C(N)N 366.4, H-H in hydrogen ([H][H]) 435.4
Formed: C-H in CS(=O)(=O)COC=O 417.2, C-H in NCN 384.0
ΔH = 801.8 - 801.2 = 0.6 kJ/mol